Computed proton affinities (isolated molecules, 298.15 K, from a machine-learned potential, ±0.02 eV)

**CN(CN)[N+](=O)[O-]**

| ion formed | atom | proton affinity (eV) |
| --- | --- | --- |
| CN(C[NH3+])[N+](=O)[O-] | N | 9.112 |
| C[NH+](CN)[N+](=O)[O-] | N | 8.596 |

**CN(COc1ccccc1)[N+](=O)[O-]**

| ion formed | atom | proton affinity (eV) |
| --- | --- | --- |
| C[NH+](COc1ccccc1)[N+](=O)[O-] | N | 8.501 |
| CN(C[OH+]c1ccccc1)[N+](=O)[O-] | O | 8.298 |